Calculated bond dissociation enthalpy by substituent (gas phase, 298.15 K, from a machine-learned potential, ±3 kJ/mol)

substituent,molecule,product,bond dissociation enthalpy (kJ/mol)
fluoro,CC(C)(C)C(F)NC(=O)c1ccccc1,CC(C)(C)C([NH])F + O=[C]c1ccccc1,398.4
ethynyl,C#CC(NC(=O)c1ccccc1)C(C)(C)C,C#CC([NH])C(C)(C)C + O=[C]c1ccccc1,404.5
dimethylamino,CN(C)C(NC(=O)c1ccccc1)C(C)(C)C,CN(C)C([NH])C(C)(C)C + O=[C]c1ccccc1,406.5
methylthio,CSC(NC(=O)c1ccccc1)C(C)(C)C,CSC([NH])C(C)(C)C + O=[C]c1ccccc1,405.1
methoxy,COC(NC(=O)c1ccccc1)C(C)(C)C,COC([NH])C(C)(C)C + O=[C]c1ccccc1,409.1
isopropyl,CC(C)C(NC(=O)c1ccccc1)C(C)(C)C,CC(C)C([NH])C(C)(C)C + O=[C]c1ccccc1,410.9
vinyl,C=CC(NC(=O)c1ccccc1)C(C)(C)C,C=CC([NH])C(C)(C)C + O=[C]c1ccccc1,402.4
acetamido,CC(=O)NC(NC(=O)c1ccccc1)C(C)(C)C,CC(=O)NC([NH])C(C)(C)C + O=[C]c1ccccc1,403.5
carboxy,CC(C)(C)C(NC(=O)c1ccccc1)C(=O)O,CC(C)(C)C([NH])C(=O)O + O=[C]c1ccccc1,407.6
mercapto,CC(C)(C)C(S)NC(=O)c1ccccc1,CC(C)(C)C([NH])S + O=[C]c1ccccc1,394.1
methoxycarbonyl,COC(=O)C(NC(=O)c1ccccc1)C(C)(C)C,COC(=O)C([NH])C(C)(C)C + O=[C]c1ccccc1,408.2
ethyl,CCC(NC(=O)c1ccccc1)C(C)(C)C,CCC([NH])C(C)(C)C + O=[C]c1ccccc1,407.1
hydroxymethyl,CC(C)(C)C(CO)NC(=O)c1ccccc1,CC(C)(C)C([NH])CO + O=[C]c1ccccc1,402.8
acetoxy,CC(=O)OC(NC(=O)c1ccccc1)C(C)(C)C,CC(=O)OC([NH])C(C)(C)C + O=[C]c1ccccc1,400.0
acetyl,CC(=O)C(NC(=O)c1ccccc1)C(C)(C)C,CC(=O)C([NH])C(C)(C)C + O=[C]c1ccccc1,408.8
trifluoromethyl,CC(C)(C)C(NC(=O)c1ccccc1)C(F)(F)F,CC(C)(C)C([NH])C(F)(F)F + O=[C]c1ccccc1,406.3
methylsulfonyl,CC(C)(C)C(NC(=O)c1ccccc1)S(C)(=O)=O,CC(C)(C)C([NH])S(C)(=O)=O + O=[C]c1ccccc1,412.4
amino,CC(C)(C)C(N)NC(=O)c1ccccc1,CC(C)(C)C([NH])N + O=[C]c1ccccc1,406.0
formyl,CC(C)(C)C(C=O)NC(=O)c1ccccc1,CC(C)(C)C([NH])C=O + O=[C]c1ccccc1,410.9
carbamoyl,CC(C)(C)C(NC(=O)c1ccccc1)C(N)=O,CC(C)(C)C([NH])C(N)=O + O=[C]c1ccccc1,405.3
tert-butyl,CC(C)(C)C(NC(=O)c1ccccc1)C(C)(C)C,CC(C)(C)C([NH])C(C)(C)C + O=[C]c1ccccc1,408.2
H,CC(C)(C)CNC(=O)c1ccccc1,CC(C)(C)C[NH] + O=[C]c1ccccc1,402.5
cyclopropyl,CC(C)(C)C(NC(=O)c1ccccc1)C1CC1,CC(C)(C)C([NH])C1CC1 + O=[C]c1ccccc1,409.8
nitro,CC(C)(C)C(NC(=O)c1ccccc1)[N+](=O)[O-],CC(C)(C)C([NH])[N+](=O)[O-] + O=[C]c1ccccc1,400.3
aminomethyl,CC(C)(C)C(CN)NC(=O)c1ccccc1,CC(C)(C)C([NH])CN + O=[C]c1ccccc1,403.0
cyano,CC(C)(C)C(C#N)NC(=O)c1ccccc1,CC(C)(C)C([NH])C#N + O=[C]c1ccccc1,404.8
methyl,CC(NC(=O)c1ccccc1)C(C)(C)C,CC([NH])C(C)(C)C + O=[C]c1ccccc1,404.2
bromo,CC(C)(C)C(Br)NC(=O)c1ccccc1,CC(C)(C)C([NH])Br + O=[C]c1ccccc1,398.1
chloro,CC(C)(C)C(Cl)NC(=O)c1ccccc1,CC(C)(C)C([NH])Cl + O=[C]c1ccccc1,400.3
hydroxy,CC(C)(C)C(O)NC(=O)c1ccccc1,CC(C)(C)C([NH])O + O=[C]c1ccccc1,410.1